**Bonds broken and formed (computed, gas phase, 298.15 K, bond dissociation enthalpies in kcal/mol, machine-learned potential, ±0.5 kcal/mol)**

c1nc2cnnnc2o1 + ClCl (chlorine) -> Clc1nnnc2ocnc12 + Cl (hydrogen chloride)
Broken: C-H in c1nc2cnnnc2o1 109.0, Cl-Cl in ClCl (chlorine) 57.8
Formed: C-Cl in Clc1nnnc2ocnc12 91.6, H-Cl in Cl (hydrogen chloride) 103.0
ΔH = 166.8 - 194.6 = -27.8 kcal/mol